Reaction thermochemistry, computed (isolated molecules, 298.15 K, ±0.03 eV)

reaction                                       type                                                   ΔH (eV)
C=CCC(=O)OC(C)C + O ⇌ CC(O)CC(=O)OC(C)C        addition of water to the C=C bond                      -0.684
C=CCC(=O)OC(C)C + Br ⇌ CC(Br)CC(=O)OC(C)C      addition of hydrogen bromide to the C=C bond           -0.867
CC(C)OC(=O)CC=O + O ⇌ CC(C)O + O=CCC(=O)O      hydrolysis of the C(=O)-O bond                         0.216
CC(C)OC(=O)CC=O + OO ⇌ CC(C)OC(=O)CC(=O)O + O  oxidation of the C(=O)-H group with hydrogen peroxide  -3.846
CC(C)OC(=O)CCO + ClCl ⇌ CC(CCl)OC(=O)CCO + Cl  chlorination of a saturated carbon                     -1.168
CC(C)OC(=O)CCO + C ⇌ CC(C)OC=O + CCCO          exchange of groups with methane                        0.520
CC(C)OC(=O)CCl + C ⇌ CC(=O)OC(C)C + CCl        exchange of groups with methane                        -0.038
CC(C)OC(=O)CCl + O ⇌ CC(C)OC(=O)CO + Cl        exchange of chlorine for hydroxyl                      0.039